Electron affinities of radicals, computed (gas phase, 298.15 K, from a machine-learned potential, ±0.02 eV)

radical,anion,electron affinity (eV)
C=CCC1=CC1C[NH],C=CCC1=CC1C[NH-],0.836